**Calculated conformers (isolated molecules, atoms numbered as in the SMILES, hydrogens last, machine-learned potential, ±0.1 kcal/mol)**

COC[C@H](CO)CC1CCC1

conformer	shape	relative energy (kcal/mol)
1	C1-O2-C3-C4 -79°; O2-C3-C4-C5 -60°; C3-C4-C5-O6 66°; C4-C5-O6-H20 -49°; C3-C4-C7-C8 -71°; hydrogen bond O6-H···O2 1.98 Å	0.00
2	C1-O2-C3-C4 -175°; O2-C3-C4-C5 70°; C3-C4-C5-O6 61°; C4-C5-O6-H20 67°; C3-C4-C7-C8 -56°	0.56
3	C1-O2-C3-C4 -176°; O2-C3-C4-C5 -42°; C3-C4-C5-O6 -50°; C4-C5-O6-H20 76°; C3-C4-C7-C8 -57°	0.65
4	C1-O2-C3-C4 176°; O2-C3-C4-C5 -64°; C3-C4-C5-O6 -66°; C4-C5-O6-H20 -69°; C3-C4-C7-C8 -178°	0.84
5	C1-O2-C3-C4 179°; O2-C3-C4-C5 -64°; C3-C4-C5-O6 67°; C4-C5-O6-H20 -40°; C3-C4-C7-C8 -96°; hydrogen bond O6-H···O2 1.95 Å	0.98

O=CCC#CC[N+](=O)[O-]

conformer	shape	relative energy (kcal/mol)
1	O1-C2-C3-C4 -138°; C5-C6-N7-O8 -93°	0.00
2	O1-C2-C3-C4 -141°; C5-C6-N7-O8 -86°	0.12
3	O1-C2-C3-C4 -139°; C5-C6-N7-O8 97°	0.24
4	O1-C2-C3-C4 0°; C5-C6-N7-O8 91°	0.30